Effects of one substituent, calculated (gas phase, 298.15 K, ±2 kJ/mol):

Bond dissociation enthalpy

substituent: molecule, product, bond dissociation enthalpy (kJ/mol)
methyl: Cc1cccc(S(=O)(=O)NCS)c1, Cc1cccc(S([NH])(=O)=O)c1 + [CH2]S, 348
cyano: N#Cc1cccc(S(=O)(=O)NCS)c1, N#Cc1cccc(S([NH])(=O)=O)c1 + [CH2]S, 346
H: O=S(=O)(NCS)c1ccccc1, [NH]S(=O)(=O)c1ccccc1 + [CH2]S, 345
acetamido: CC(=O)Nc1cccc(S(=O)(=O)NCS)c1, CC(=O)Nc1cccc(S([NH])(=O)=O)c1 + [CH2]S, 345
methylthio: CSc1cccc(S(=O)(=O)NCS)c1, CSc1cccc(S([NH])(=O)=O)c1 + [CH2]S, 346
cyclopropyl: O=S(=O)(NCS)c1cccc(C2CC2)c1, [NH]S(=O)(=O)c1cccc(C2CC2)c1 + [CH2]S, 341
formyl: O=Cc1cccc(S(=O)(=O)NCS)c1, [NH]S(=O)(=O)c1cccc(C=O)c1 + [CH2]S, 357
ethynyl: C#Cc1cccc(S(=O)(=O)NCS)c1, C#Cc1cccc(S([NH])(=O)=O)c1 + [CH2]S, 346
methoxy: COc1cccc(S(=O)(=O)NCS)c1, COc1cccc(S([NH])(=O)=O)c1 + [CH2]S, 346
bromo: O=S(=O)(NCS)c1cccc(Br)c1, [NH]S(=O)(=O)c1cccc(Br)c1 + [CH2]S, 346
phenyl: O=S(=O)(NCS)c1cccc(-c2ccccc2)c1, [NH]S(=O)(=O)c1cccc(-c2ccccc2)c1 + [CH2]S, 346
ethyl: CCc1cccc(S(=O)(=O)NCS)c1, CCc1cccc(S([NH])(=O)=O)c1 + [CH2]S, 345

substituent: molecule, product, bond dissociation enthalpy (kJ/mol)
nitro: C#Cc1ccc([N+](=O)[O-])o1, C#Cc1[c]cc([N+](=O)[O-])o1 + [H], 507
cyclopropyl: C#Cc1ccc(C2CC2)o1, C#Cc1[c]cc(C2CC2)o1 + [H], 503
benzyl: C#Cc1ccc(Cc2ccccc2)o1, C#Cc1[c]cc(Cc2ccccc2)o1 + [H], 503
amino: C#Cc1ccc(N)o1, C#Cc1[c]cc(N)o1 + [H], 502
hydroxy: C#Cc1ccc(O)o1, C#Cc1[c]cc(O)o1 + [H], 503
fluoro: C#Cc1ccc(F)o1, C#Cc1[c]cc(F)o1 + [H], 504
phenyl: C#Cc1ccc(-c2ccccc2)o1, C#Cc1[c]cc(-c2ccccc2)o1 + [H], 504
methyl: C#Cc1ccc(C)o1, C#Cc1[c]cc(C)o1 + [H], 503
methoxycarbonyl: C#Cc1ccc(C(=O)OC)o1, C#Cc1[c]cc(C(=O)OC)o1 + [H], 505
isopropyl: C#Cc1ccc(C(C)C)o1, C#Cc1[c]cc(C(C)C)o1 + [H], 502
trifluoromethyl: C#Cc1ccc(C(F)(F)F)o1, C#Cc1[c]cc(C(F)(F)F)o1 + [H], 507
methylsulfonyl: C#Cc1ccc(S(C)(=O)=O)o1, C#Cc1[c]cc(S(C)(=O)=O)o1 + [H], 506

Proton affinity

substituent: molecule, product, proton affinity (kJ/mol)
ethynyl: C#CCC(=O)N(C)CC, C#CCC(=[OH+])N(C)CC, 924
2-hydroxyethyl: CCN(C)C(=O)CCCO, CCN(C)C(=[OH+])CCCO, 967
methoxycarbonyl: CCN(C)C(=O)CC(=O)OC, CCN(C)C(=[OH+])CC(=O)OC, 952
benzyl: CCN(C)C(=O)CCc1ccccc1, CCN(C)C(=[OH+])CCc1ccccc1, 944
chloro: CCN(C)C(=O)CCl, CCN(C)C(=[OH+])CCl, 906
hydroxy: CCN(C)C(=O)CO, CCN(C)C(=[OH+])CO, 917
amino: CCN(C)C(=O)CN, CCN(C)C(=[OH+])CN, 959
formyl: CCN(C)C(=O)CC=O, CCN(C)C(=[OH+])CC=O, 929
acetyl: CCN(C)C(=O)CC(C)=O, CCN(C)C(=[OH+])CC(C)=O, 945
bromo: CCN(C)C(=O)CBr, CCN(C)C(=[OH+])CBr, 905
methylsulfonyl: CCN(C)C(=O)CS(C)(=O)=O, CCN(C)C(=[OH+])CS(C)(=O)=O, 909
ethyl: CCCC(=O)N(C)CC, CCCC(=[OH+])N(C)CC, 931